Bond lengths and angles, calculated (isolated molecules, atoms numbered as in the SMILES, hydrogens last)

**NC(=O)c1c[nH]c2cc(N)ccc12**

{"bond": "N1-C2", "length_angstrom": 1.372}
{"bond": "C2=O3", "length_angstrom": 1.219}
{"bond": "C2-C4", "length_angstrom": 1.472}
{"bond": "C4:C5", "length_angstrom": 1.369}
{"bond": "C5:N6", "length_angstrom": 1.369}
{"bond": "N6:C7", "length_angstrom": 1.376}
{"bond": "C7:C8", "length_angstrom": 1.394}
{"bond": "C8:C9", "length_angstrom": 1.387}
{"bond": "C9-N10", "length_angstrom": 1.401}
{"bond": "C9:C11", "length_angstrom": 1.410}
{"bond": "C11:C12", "length_angstrom": 1.381}
{"bond": "C12:C13", "length_angstrom": 1.402}
{"bond": "C13:C4", "length_angstrom": 1.444}
{"bond": "C13:C7", "length_angstrom": 1.410}

{"angle": "N1-C2-O3", "value_degrees": 121.8}
{"angle": "N1-C2-C4", "value_degrees": 115.6}
{"angle": "O3-C2-C4", "value_degrees": 122.6}
{"angle": "C2-C4-C5", "value_degrees": 121.9}
{"angle": "C2-C4-C13", "value_degrees": 131.3}
{"angle": "C5-C4-C13", "value_degrees": 106.8}
{"angle": "C4-C5-N6", "value_degrees": 109.5}
{"angle": "C5-N6-C7", "value_degrees": 109.6}
{"angle": "N6-C7-C8", "value_degrees": 129.1}
{"angle": "N6-C7-C13", "value_degrees": 107.5}
{"angle": "C8-C7-C13", "value_degrees": 123.4}
{"angle": "C7-C8-C9", "value_degrees": 117.7}
{"angle": "C8-C9-N10", "value_degrees": 120.7}
{"angle": "C8-C9-C11", "value_degrees": 119.9}

**NC(=O)c1c[nH]c2cc([N+](=O)[O-])ccc12**

{"bond": "N1-C2", "length_angstrom": 1.369}
{"bond": "C2=O3", "length_angstrom": 1.217}
{"bond": "C2-C4", "length_angstrom": 1.475}
{"bond": "C4:C5", "length_angstrom": 1.372}
{"bond": "C5:N6", "length_angstrom": 1.363}
{"bond": "N6:C7", "length_angstrom": 1.375}
{"bond": "C7:C8", "length_angstrom": 1.388}
{"bond": "C8:C9", "length_angstrom": 1.381}
{"bond": "C9-N10", "length_angstrom": 1.466}
{"bond": "N10=O11", "length_angstrom": 1.223}
{"bond": "N10-O12", "length_angstrom": 1.222}
{"bond": "C9:C13", "length_angstrom": 1.400}
{"bond": "C13:C14", "length_angstrom": 1.381}
{"bond": "C14:C15", "length_angstrom": 1.404}
{"bond": "C15:C4", "length_angstrom": 1.437}
{"bond": "C15:C7", "length_angstrom": 1.415}

{"angle": "N1-C2-O3", "value_degrees": 122.2}
{"angle": "N1-C2-C4", "value_degrees": 115.8}
{"angle": "O3-C2-C4", "value_degrees": 122.0}
{"angle": "C2-C4-C5", "value_degrees": 121.6}
{"angle": "C2-C4-C15", "value_degrees": 131.6}
{"angle": "C5-C4-C15", "value_degrees": 106.8}
{"angle": "C4-C5-N6", "value_degrees": 109.9}
{"angle": "C5-N6-C7", "value_degrees": 109.3}
{"angle": "N6-C7-C8", "value_degrees": 129.3}
{"angle": "N6-C7-C15", "value_degrees": 107.6}
{"angle": "C8-C7-C15", "value_degrees": 123.1}
{"angle": "C7-C8-C9", "value_degrees": 115.8}
{"angle": "C8-C9-N10", "value_degrees": 118.0}
{"angle": "C8-C9-C13", "value_degrees": 123.4}

**NC(=O)c1ccc2c(C(F)(F)F)c[nH]c2c1**

{"bond": "N1-C2", "length_angstrom": 1.365}
{"bond": "C2=O3", "length_angstrom": 1.218}
{"bond": "C2-C4", "length_angstrom": 1.496}
{"bond": "C4:C5", "length_angstrom": 1.411}
{"bond": "C5:C6", "length_angstrom": 1.381}
{"bond": "C6:C7", "length_angstrom": 1.400}
{"bond": "C7:C8", "length_angstrom": 1.432}
{"bond": "C8-C9", "length_angstrom": 1.478}
{"bond": "C9-F10", "length_angstrom": 1.342}
{"bond": "C9-F11", "length_angstrom": 1.338}
{"bond": "C9-F12", "length_angstrom": 1.342}
{"bond": "C8:C13", "length_angstrom": 1.367}
{"bond": "C13:N14", "length_angstrom": 1.367}
{"bond": "N14:C15", "length_angstrom": 1.377}
{"bond": "C15:C16", "length_angstrom": 1.390}
{"bond": "C16:C4", "length_angstrom": 1.386}
{"bond": "C15:C7", "length_angstrom": 1.410}

{"angle": "N1-C2-O3", "value_degrees": 121.8}
{"angle": "N1-C2-C4", "value_degrees": 116.4}
{"angle": "O3-C2-C4", "value_degrees": 121.8}
{"angle": "C2-C4-C5", "value_degrees": 122.9}
{"angle": "C2-C4-C16", "value_degrees": 116.3}
{"angle": "C5-C4-C16", "value_degrees": 120.8}
{"angle": "C4-C5-C6", "value_degrees": 121.5}
{"angle": "C5-C6-C7", "value_degrees": 118.5}
{"angle": "C6-C7-C8", "value_degrees": 134.4}
{"angle": "C6-C7-C15", "value_degrees": 119.3}
{"angle": "C8-C7-C15", "value_degrees": 106.3}
{"angle": "C7-C8-C9", "value_degrees": 126.7}
{"angle": "C7-C8-C13", "value_degrees": 107.5}
{"angle": "C9-C8-C13", "value_degrees": 125.8}

**NC(=O)c1ccc2c(CO)c[nH]c2c1**

{"bond": "N1-C2", "length_angstrom": 1.367}
{"bond": "C2=O3", "length_angstrom": 1.218}
{"bond": "C2-C4", "length_angstrom": 1.494}
{"bond": "C4:C5", "length_angstrom": 1.411}
{"bond": "C5:C6", "length_angstrom": 1.382}
{"bond": "C6:C7", "length_angstrom": 1.401}
{"bond": "C7:C8", "length_angstrom": 1.436}
{"bond": "C8-C9", "length_angstrom": 1.488}
{"bond": "C9-O10", "length_angstrom": 1.425}
{"bond": "C8:C11", "length_angstrom": 1.369}
{"bond": "C11:N12", "length_angstrom": 1.374}
{"bond": "N12:C13", "length_angstrom": 1.375}
{"bond": "C13:C14", "length_angstrom": 1.390}
{"bond": "C14:C4", "length_angstrom": 1.387}
{"bond": "C13:C7", "length_angstrom": 1.411}

{"angle": "N1-C2-O3", "value_degrees": 121.6}
{"angle": "N1-C2-C4", "value_degrees": 116.4}
{"angle": "O3-C2-C4", "value_degrees": 122.0}
{"angle": "C2-C4-C5", "value_degrees": 122.8}
{"angle": "C2-C4-C14", "value_degrees": 116.4}
{"angle": "C5-C4-C14", "value_degrees": 120.8}
{"angle": "C4-C5-C6", "value_degrees": 121.3}
{"angle": "C5-C6-C7", "value_degrees": 118.7}
{"angle": "C6-C7-C8", "value_degrees": 133.7}
{"angle": "C6-C7-C13", "value_degrees": 119.1}
{"angle": "C8-C7-C13", "value_degrees": 107.2}
{"angle": "C7-C8-C9", "value_degrees": 126.9}
{"angle": "C7-C8-C11", "value_degrees": 106.3}
{"angle": "C9-C8-C11", "value_degrees": 126.8}

**NC(=O)c1ccc2c([N+](=O)[O-])c[nH]c2c1**

{"bond": "N1-C2", "length_angstrom": 1.364}
{"bond": "C2=O3", "length_angstrom": 1.217}
{"bond": "C2-C4", "length_angstrom": 1.496}
{"bond": "C4:C5", "length_angstrom": 1.410}
{"bond": "C5:C6", "length_angstrom": 1.382}
{"bond": "C6:C7", "length_angstrom": 1.400}
{"bond": "C7:C8", "length_angstrom": 1.430}
{"bond": "C8-N9", "length_angstrom": 1.425}
{"bond": "N9=O10", "length_angstrom": 1.226}
{"bond": "N9-O11", "length_angstrom": 1.227}
{"bond": "C8:C12", "length_angstrom": 1.371}
{"bond": "C12:N13", "length_angstrom": 1.359}
{"bond": "N13:C14", "length_angstrom": 1.382}
{"bond": "C14:C15", "length_angstrom": 1.389}
{"bond": "C15:C4", "length_angstrom": 1.386}
{"bond": "C14:C7", "length_angstrom": 1.411}

{"angle": "N1-C2-O3", "value_degrees": 122.0}
{"angle": "N1-C2-C4", "value_degrees": 116.2}
{"angle": "O3-C2-C4", "value_degrees": 121.7}
{"angle": "C2-C4-C5", "value_degrees": 122.8}
{"angle": "C2-C4-C15", "value_degrees": 116.4}
{"angle": "C5-C4-C15", "value_degrees": 120.8}
{"angle": "C4-C5-C6", "value_degrees": 121.7}
{"angle": "C5-C6-C7", "value_degrees": 118.2}
{"angle": "C6-C7-C8", "value_degrees": 135.5}
{"angle": "C6-C7-C14", "value_degrees": 119.3}
{"angle": "C8-C7-C14", "value_degrees": 105.1}
{"angle": "C7-C8-N9", "value_degrees": 127.4}
{"angle": "C7-C8-C12", "value_degrees": 108.9}
{"angle": "N9-C8-C12", "value_degrees": 123.7}

**NCc1c[nH]c2cc(F)ccc12**

{"bond": "N1-C2", "length_angstrom": 1.467}
{"bond": "C2-C3", "length_angstrom": 1.496}
{"bond": "C3:C4", "length_angstrom": 1.366}
{"bond": "C4:N5", "length_angstrom": 1.382}
{"bond": "N5:C6", "length_angstrom": 1.370}
{"bond": "C6:C7", "length_angstrom": 1.396}
{"bond": "C7:C8", "length_angstrom": 1.376}
{"bond": "C8-F9", "length_angstrom": 1.347}
{"bond": "C8:C10", "length_angstrom": 1.398}
{"bond": "C10:C11", "length_angstrom": 1.383}
{"bond": "C11:C12", "length_angstrom": 1.401}
{"bond": "C12:C3", "length_angstrom": 1.440}
{"bond": "C12:C6", "length_angstrom": 1.411}

{"angle": "N1-C2-C3", "value_degrees": 115.5}
{"angle": "C2-C3-C4", "value_degrees": 127.3}
{"angle": "C2-C3-C12", "value_degrees": 126.5}
{"angle": "C4-C3-C12", "value_degrees": 106.2}
{"angle": "C3-C4-N5", "value_degrees": 110.0}
{"angle": "C4-N5-C6", "value_degrees": 109.0}
{"angle": "N5-C6-C7", "value_degrees": 130.0}
{"angle": "N5-C6-C12", "value_degrees": 107.4}
{"angle": "C7-C6-C12", "value_degrees": 122.6}
{"angle": "C6-C7-C8", "value_degrees": 115.7}
{"angle": "C7-C8-F9", "value_degrees": 118.3}
{"angle": "C7-C8-C10", "value_degrees": 123.9}
{"angle": "F9-C8-C10", "value_degrees": 117.8}
{"angle": "C8-C10-C11", "value_degrees": 119.4}